Calculated conformers of O=P(O)(O)C/C=C/Cc1ccccc1 (gas phase, atoms numbered as in the SMILES, hydrogens last, ±0.1 kcal/mol):

| conformer | shape | energy above the lowest (kcal/mol) |
| --- | --- | --- |
| 1 | O1-P2-O3-H15 -37°; O1-P2-O4-H16 -32°; O1-P2-C5-C6 55°; P2-C5-C6-C7 91°; C6-C7-C8-C9 103° | 0.00 |
| 2 | O1-P2-O3-H15 -20°; O1-P2-O4-H16 177°; O1-P2-C5-C6 -177°; P2-C5-C6-C7 -95°; C6-C7-C8-C9 -105° | 1.08 |
| 3 | O1-P2-O3-H15 -20°; O1-P2-O4-H16 176°; O1-P2-C5-C6 -177°; P2-C5-C6-C7 -95°; C6-C7-C8-C9 -105° | 1.10 |
| 4 | O1-P2-O3-H15 29°; O1-P2-O4-H16 12°; O1-P2-C5-C6 -66°; P2-C5-C6-C7 109°; C6-C7-C8-C9 5° | 1.49 |